**Bonds broken and formed, calculated (isolated molecules, 298.15 K, bond dissociation enthalpies in kJ/mol, ±3 kJ/mol)**

CC(=O)OCC(C)C(=O)NCC1CC1 + F (hydrogen fluoride) -> CC(=O)OCC(C)F + O=CNCC1CC1; broken C-C in CC(=O)OCC(C)C(=O)NCC1CC1 364.6, F-H in F (hydrogen fluoride) 570.3; formed C-F in CC(=O)OCC(C)F 478.8, C-H in O=CNCC1CC1 393.4; ΔH 934.9 - 872.2 = 62.7 kJ/mol